## Computed effects of one substituent (isolated molecules, 298.15 K, machine-learned potential, ±0.02 eV)

### Bond dissociation enthalpy

substituent        molecule                    product                            bond dissociation enthalpy (eV)
dimethylphosphino  CC(=O)CCC(=O)P(C)C          [CH2]CC(C)=O + CP(C)[C]=O          3.440
H                  CC(=O)CCC=O                 [CH2]CC(C)=O + [CH]=O              3.694
ethyl              CCC(=O)CCC(C)=O             CC[C]=O + [CH2]CC(C)=O             3.725
phenyl             CC(=O)CCC(=O)c1ccccc1       [CH2]CC(C)=O + O=[C]c1ccccc1       3.732
4-cyanophenyl      CC(=O)CCC(=O)c1ccc(C#N)cc1  [CH2]CC(C)=O + N#Cc1ccc([C]=O)cc1  3.774
4-pyridyl          CC(=O)CCC(=O)c1ccncc1       [CH2]CC(C)=O + O=[C]c1ccncc1       3.779
dimethylamino      CC(=O)CCC(=O)N(C)C          [CH2]CC(C)=O + CN(C)[C]=O          3.791
fluoromethyl       CC(=O)CCC(=O)CF             [CH2]CC(C)=O + O=[C]CF             3.793
2-hydroxyethyl     CC(=O)CCC(=O)CCO            [CH2]CC(C)=O + O=[C]CCO            3.822
amino              CC(=O)CCC(N)=O              [CH2]CC(C)=O + N[C]=O              3.867
cyano              CC(=O)CCC(=O)C#N            [CH2]CC(C)=O + N#C[C]=O            3.869
acetoxy            CC(=O)CCC(=O)OC(C)=O        [CH2]CC(C)=O + CC(=O)O[C]=O        3.996
hydroxy            CC(=O)CCC(=O)O              [CH2]CC(C)=O + O=[C]O              4.091
methoxy            COC(=O)CCC(C)=O             CO[C]=O + [CH2]CC(C)=O             4.132

substituent     molecule                product                         bond dissociation enthalpy (eV)
4-fluorophenyl  Fc1ccc(CC(Br)C(F)F)cc1  [CH2]c1ccc(F)cc1 + FC(F)[CH]Br  3.416
4-pyridyl       FC(F)C(Br)Cc1ccncc1     FC(F)[CH]Br + [CH2]c1ccncc1     3.433
formyl          O=CCC(Br)C(F)F          [CH2]C=O + FC(F)[CH]Br          3.601
mercapto        FC(F)C(Br)CS            FC(F)[CH]Br + [CH2]S            3.647
methyl          CCC(Br)C(F)F            [CH2]C + FC(F)[CH]Br            3.928
methylsulfonyl  CS(=O)(=O)CC(Br)C(F)F   [CH2]S(C)(=O)=O + FC(F)[CH]Br   3.952
H               CC(Br)C(F)F             [CH3] + FC(F)[CH]Br             3.965
cyanomethyl     N#CCCC(Br)C(F)F         [CH2]CC#N + FC(F)[CH]Br         3.974
propargyl       C#CCCC(Br)C(F)F         C#CC[CH2] + FC(F)[CH]Br         4.001

### Deprotonation enthalpy

substituent      molecule                         product                             deprotonation enthalpy (eV)
nitro            CC(C)(C)COC(=O)C(N)[N+](=O)[O-]  CC(C)(C)COC(=O)[C-](N)[N+](=O)[O-]  14.722
carboxy          CC(C)(C)COC(=O)C(N)C(=O)O        CC(C)(C)COC(=O)[C-](N)C(=O)O        14.837
acetyl           CC(=O)C(N)C(=O)OCC(C)(C)C        CC(=O)[C-](N)C(=O)OCC(C)(C)C        14.837
carbamoyl        CC(C)(C)COC(=O)C(N)C(N)=O        CC(C)(C)COC(=O)[C-](N)C(N)=O        15.009
methylsulfonyl   CC(C)(C)COC(=O)C(N)S(C)(=O)=O    CC(C)(C)COC(=O)[C-](N)S(C)(=O)=O    15.030
trifluoromethyl  CC(C)(C)COC(=O)C(N)C(F)(F)F      CC(C)(C)COC(=O)[C-](N)C(F)(F)F      15.325
phenyl           CC(C)(C)COC(=O)C(N)c1ccccc1      CC(C)(C)COC(=O)[C-](N)c1ccccc1      15.361
methylthio       CSC(N)C(=O)OCC(C)(C)C            CS[C-](N)C(=O)OCC(C)(C)C            15.654
acetamido        CC(=O)NC(N)C(=O)OCC(C)(C)C       CC(=O)N[C-](N)C(=O)OCC(C)(C)C       15.661
mercapto         CC(C)(C)COC(=O)C(N)S             CC(C)(C)COC(=O)[C-](N)S             15.693
hydroxymethyl    CC(C)(C)COC(=O)C(N)CO            CC(C)(C)COC(=O)[C-](N)CO            15.801
benzyl           CC(C)(C)COC(=O)C(N)Cc1ccccc1     CC(C)(C)COC(=O)[C-](N)Cc1ccccc1     15.893
cyclopropyl      CC(C)(C)COC(=O)C(N)C1CC1         CC(C)(C)COC(=O)[C-](N)C1CC1         15.985
isopropyl        CC(C)C(N)C(=O)OCC(C)(C)C         CC(C)[C-](N)C(=O)OCC(C)(C)C         15.996
H                CC(C)(C)COC(=O)CN                CC(C)(C)COC(=O)[CH-]N               16.035
methyl           CC(N)C(=O)OCC(C)(C)C             C[C-](N)C(=O)OCC(C)(C)C             16.066
tert-butyl       CC(C)(C)COC(=O)C(N)C(C)(C)C      CC(C)(C)COC(=O)[C-](N)C(C)(C)C      16.079
dimethylamino    CN(C)C(N)C(=O)OCC(C)(C)C         CN(C)[C-](N)C(=O)OCC(C)(C)C         16.084
amino            CC(C)(C)COC(=O)C(N)N             CC(C)(C)COC(=O)[C-](N)N             16.097
methoxy          COC(N)C(=O)OCC(C)(C)C            CO[C-](N)C(=O)OCC(C)(C)C            16.130